Computed tautomeric equilibria (isolated molecules, 298.15 K, machine-learned potential, ±2 kJ/mol)

{"tautomer_a": "CC(C)c1cnc(Cc2ccccc2)[nH]1", "tautomer_b": "CC(C)c1c[nH]c(Cc2ccccc2)n1", "delta_h_a_to_b_kj_per_mol": -4, "delta_g_a_to_b_kj_per_mol": -4}
{"tautomer_a": "CC(C)C1=CNC(=Cc2ccccc2)N1", "tautomer_b": "CC(C)c1c[nH]c(Cc2ccccc2)n1", "delta_h_a_to_b_kj_per_mol": -92, "delta_g_a_to_b_kj_per_mol": -92}
{"tautomer_a": "CNC(O)=NCS", "tautomer_b": "CNC(=O)NCS", "delta_h_a_to_b_kj_per_mol": -65, "delta_g_a_to_b_kj_per_mol": -67}
{"tautomer_a": "CN=C(O)NCS", "tautomer_b": "CNC(=O)NCS", "delta_h_a_to_b_kj_per_mol": -70, "delta_g_a_to_b_kj_per_mol": -72}